Electron affinities of radicals (calculated, isolated molecules, 298.15 K, from a machine-learned potential, ±2 kJ/mol)

radical: anion, electron affinity (kJ/mol)
FC(F)(F)c1cccc2c1[N]C(Cl)=C2: FC(F)(F)c1cccc2cc(Cl)[n-]c12, 306.8